Addition of methanol to the carbonyl group with CO by substituent (computed, isolated molecules, 298.15 K, from a machine-learned potential, ±3 kJ/mol)

substituent,molecule,product,reaction enthalpy (kJ/mol)
cyano,N#CC(C=O)COC(F)(F)F,COC(O)C(C#N)COC(F)(F)F,-66.7
aminomethyl,NCC(C=O)COC(F)(F)F,COC(O)C(CN)COC(F)(F)F,-66.5
cyanomethyl,N#CCC(C=O)COC(F)(F)F,COC(O)C(CC#N)COC(F)(F)F,-59.7
4-pyridyl,O=CC(COC(F)(F)F)c1ccncc1,COC(O)C(COC(F)(F)F)c1ccncc1,-59.7
2-hydroxyethyl,O=CC(CCO)COC(F)(F)F,COC(O)C(CCO)COC(F)(F)F,-55.7
H,O=CCCOC(F)(F)F,COC(O)CCOC(F)(F)F,-54.8
cyclobutyl,O=CC(COC(F)(F)F)C1CCC1,COC(O)C(COC(F)(F)F)C1CCC1,-52.0